Bonds broken and formed (calculated, isolated molecules, 298.15 K, bond dissociation enthalpies in kJ/mol, ±2 kJ/mol)

CCNC(=O)NCC=O + chloromethane, CCl → CNC(=O)NCC=O + chloroethane, CCCl; broken N-C in CCNC(=O)NCC=O 381.7, C-Cl in chloromethane, CCl 349.7; formed N-C in CNC(=O)NCC=O 377.0, C-Cl in chloroethane, CCCl 354.2; ΔH 731.4 - 731.2 = 0.2 kJ/mol

CCNC(=O)NCN + hydrogen peroxide, OO → ethanol, CCO + NCNC(=O)NO; broken C-N in CCNC(=O)NCN 377.1, O-O in hydrogen peroxide, OO 209.5; formed C-O in ethanol, CCO 392.7, N-O in NCNC(=O)NO 278.3; ΔH 586.6 - 671.0 = -84.4 kJ/mol

CNC(=O)NCC(C)=O + methane, C → dimethylamine, CNC + CC(=O)CNC=O; broken N-C in CNC(=O)NCC(C)=O 394.8, C-H in methane, C 438.0; formed N-C in dimethylamine, CNC 339.8, C-H in CC(=O)CNC=O 397.2; ΔH 832.8 - 737.0 = 95.8 kJ/mol